**Calculated acidities (gas phase, 298.15 K, ±0.5 kcal/mol)**

CSC1CCCC1OP(=O)(O)O

{"ion_formed": "CSC1CCCC1OP(=O)([O-])O", "atom": "O", "deprotonation_enthalpy_kcal_per_mol": 329.2}

CSC1CCCC1S

{"ion_formed": "CSC1CCCC1[S-]", "atom": "S", "deprotonation_enthalpy_kcal_per_mol": 348.0}

CSC1CCCC1[N+](=O)[O-]

{"ion_formed": "CSC1CCC[C-]1[N+](=O)[O-]", "atom": "C", "deprotonation_enthalpy_kcal_per_mol": 347.6}